## Computed enthalpies of homolysis of CN(C=O)CC(F)F (gas phase, 298.15 K, ±1.9 kJ/mol)

bond	radicals formed	enthalpy of homolysis (kJ/mol)
C-C	[CH2]N(C)C=O + F[CH]F	367.9
C-N	C[N]CC(F)F + [CH]=O (formyl radical)	393.1
C-H	[CH2]N(C=O)CC(F)F + [H] (hydrogen atom)	395.7
C-H	CN([CH]C(F)F)C=O + [H] (hydrogen atom)	396.2
C-N	C[N]C=O + [CH2]C(F)F	396.8
C-H	CN([C]=O)CC(F)F + [H] (hydrogen atom)	398.5
C-N	[CH3] (methyl radical) + O=C[N]CC(F)F	399.2
C-H	CN(C=O)C[C](F)F + [H] (hydrogen atom)	431.4
C-F	CN(C=O)C[CH]F + [F] (fluorine atom)	508.1